**Computed bonds broken and formed (isolated molecules, 298.15 K, bond dissociation enthalpies in kcal/mol, machine-learned potential, ±0.6 kcal/mol)**

COC(=O)c1cnc(-c2ccccc2)nc1 + OO → O=C(O)c1cnc(-c2ccccc2)nc1 + COO; broken C-O in COC(=O)c1cnc(-c2ccccc2)nc1 101.3, O-O in OO 50.1; formed C-O in O=C(O)c1cnc(-c2ccccc2)nc1 110.0, O-O in COO 44.1; ΔH 151.4 - 154.1 = -2.7 kcal/mol

CC(C)(C)c1cc(C(F)(F)F)[nH]n1 + [H][H] → CC(C)(C)c1cc[nH]n1 + FC(F)F; broken C-C in CC(C)(C)c1cc(C(F)(F)F)[nH]n1 114.7, H-H in [H][H] 104.1; formed C-H in CC(C)(C)c1cc[nH]n1 119.1, C-H in FC(F)F 106.6; ΔH 218.8 - 225.7 = -6.9 kcal/mol

CC(=O)OCC(=O)OCS(C)(=O)=O + C → CS(C)(=O)=O + COC(=O)COC(C)=O; broken S-C in CC(=O)OCC(=O)OCS(C)(=O)=O 69.3, C-H in C 104.7; formed S-C in CS(C)(=O)=O 72.3, C-H in COC(=O)COC(C)=O 99.9; ΔH 174.0 - 172.2 = 1.8 kcal/mol

C=COC(C=CCl)CC#N + [H][H] → Cl + C=COC(C=C)CC#N; broken Cl-C in C=COC(C=CCl)CC#N 95.8, H-H in [H][H] 104.1; formed Cl-H in Cl 103.0, C-H in C=COC(C=C)CC#N 111.3; ΔH 199.9 - 214.3 = -14.4 kcal/mol